# Reaction enthalpies from bond strengths (computed, isolated molecules, 298.15 K, bond dissociation enthalpies in kJ/mol, from a machine-learned potential, ±2 kJ/mol)

COCCOC(=O)O + methane, C -> ethane, CC + O=C(O)OCCO: ΔH -34.1 kJ/mol
  broken: C-O in COCCOC(=O)O 352.5, C-H in methane, C 438.0
  formed: C-C in ethane, CC 376.5, O-H in O=C(O)OCCO 448.1

Cc1cccc(F)c1F + chloromethane, CCl -> fluoromethane, CF + Cc1cccc(F)c1Cl: ΔH 4.0 kJ/mol
  broken: F-C in Cc1cccc(F)c1F 523.4, C-Cl in chloromethane, CCl 349.7
  formed: F-C in fluoromethane, CF 461.5, C-Cl in Cc1cccc(F)c1Cl 407.6